Conformers (calculated, gas phase, atoms numbered as in the SMILES, hydrogens last, from a machine-learned potential, ±0.1 kcal/mol):

C#C[C@]1(NO)C[C@H](F)[C@]2(N)C[C@@H]21

conformer	shape	relative energy (kcal/mol)
1	C2-C3-N4-O5 58°; C3-N4-O5-H15 123°; C7-C9-N10-H19 52°	0.00
2	C2-C3-N4-O5 -71°; C3-N4-O5-H15 112°; C7-C9-N10-H19 52°	0.98
3	C2-C3-N4-O5 -71°; C3-N4-O5-H15 112°; C7-C9-N10-H19 -75°	2.22
4	C2-C3-N4-O5 58°; C3-N4-O5-H15 126°; C7-C9-N10-H19 -157°	2.66
5	C2-C3-N4-O5 -53°; C3-N4-O5-H15 -125°; C7-C9-N10-H19 -160°	2.89

Cc1n[nH]c(C#N)c1OC(F)(F)F

conformer	shape	relative energy (kcal/mol)
1	C5-C8-O9-C10 -91°; C8-O9-C10-F11 -60°	0.00
2	C5-C8-O9-C10 0°; C8-O9-C10-F11 -61°	1.83